Calculated bonds broken and formed (isolated molecules, 298.15 K, bond dissociation enthalpies in kcal/mol, from a machine-learned potential, ±0.5 kcal/mol)

FC(F)(F)C1CCC(Cl)C1 + CCl -> CC(F)(F)F + ClC1CCC(Cl)C1: ΔH -2.3 kcal/mol
  broken: C-C in FC(F)(F)C1CCC(Cl)C1 98.9, C-Cl in CCl 83.6
  formed: C-C in CC(F)(F)F 102.9, C-Cl in ClC1CCC(Cl)C1 81.9

FCC1CCC(CCl)C1 + CCl -> CCCl + FCC1CCC(Cl)C1: ΔH -3.4 kcal/mol
  broken: C-C in FCC1CCC(CCl)C1 85.9, C-Cl in CCl 83.6
  formed: C-C in CCCl 89.2, C-Cl in FCC1CCC(Cl)C1 83.7